Calculated positions (Å), displacements from the relaxed shape (Å), forces (kcal/mol/Å, ±0.2) and work on the way back, half of force times distance (kcal/mol), distorted molecules. Atoms in the order of the SMILES, hydrogens last

# CC(C)COC(=O)C[N+](=O)[O-]

| atom | x (Å) | y (Å) | z (Å) | dx (Å) | dy (Å) | dz (Å) | Fx (kcal/mol/Å) | Fy (kcal/mol/Å) | Fz (kcal/mol/Å) | work (kcal/mol) |
| --- | --- | --- | --- | --- | --- | --- | --- | --- | --- | --- |
| C1 | 2.116 | -1.260 | -1.725 | 0.000 | 0.000 | 0.000 | 0.1 | 0.3 | 0.2 | 0.0 |
| C2 | 0.798 | -0.975 | -1.015 | 0.000 | 0.000 | 0.000 | 0.5 | -0.4 | 0.4 | 0.0 |
| C3 | 0.494 | -2.037 | 0.033 | 0.000 | 0.000 | 0.000 | 0.3 | 0.3 | -0.1 | 0.0 |
| C4 | 0.869 | 0.402 | -0.395 | 0.000 | 0.000 | 0.000 | 0.9 | 0.1 | 0.0 | 0.0 |
| O5 | -0.424 | 0.694 | 0.177 | 0.000 | 0.000 | 0.000 | -1.5 | 1.2 | 0.4 | 0.0 |
| C6 | -0.515 | 1.838 | 0.838 | 0.000 | 0.000 | 0.000 | 3.5 | -2.1 | -1.3 | 0.0 |
| O7 | 0.364 | 2.644 | 0.983 | 0.000 | 0.000 | 0.000 | -1.5 | 0.3 | 0.3 | 0.0 |
| C8 | -1.896 | 2.066 | 1.420 | 0.000 | 0.000 | 0.000 | -0.6 | -13.3 | 9.4 | 0.0 |
| N9 | -2.782 | 0.885 | 1.237 | 0.000 | 0.000 | 0.000 | -4.8 | -84.6 | 63.7 | 0.0 |
| O10 | -3.518 | 0.884 | 0.266 | 0.000 | 0.000 | 0.000 | 16.5 | -11.1 | 29.6 | 0.0 |
| O11 | -2.675 | -0.181 | 2.235 | 0.017 | -0.177 | 0.166 | -10.4 | 109.6 | -101.5 | 18.2 |
| H12 | 2.091 | -2.241 | -2.196 | 0.000 | 0.000 | 0.000 | -0.1 | 0.1 | 0.0 | 0.0 |
| H13 | 2.943 | -1.254 | -1.013 | 0.000 | 0.000 | 0.000 | -0.1 | -0.1 | -0.2 | 0.0 |
| H14 | 2.328 | -0.519 | -2.495 | 0.000 | 0.000 | 0.000 | 0.0 | -0.1 | 0.0 | 0.0 |
| H15 | -0.008 | -0.964 | -1.754 | 0.000 | 0.000 | 0.000 | -0.1 | 0.1 | -0.1 | 0.0 |
| H16 | -0.443 | -1.835 | 0.549 | 0.000 | 0.000 | 0.000 | -0.3 | 0.1 | 0.3 | 0.0 |
| H17 | 1.294 | -2.072 | 0.777 | 0.000 | 0.000 | 0.000 | -0.3 | 0.0 | -0.1 | 0.0 |
| H18 | 0.425 | -3.020 | -0.429 | 0.000 | 0.000 | 0.000 | 0.0 | -0.1 | 0.0 | 0.0 |
| H19 | 1.616 | 0.445 | 0.400 | 0.000 | 0.000 | 0.000 | -0.4 | 0.0 | -0.3 | 0.0 |
| H20 | 1.101 | 1.172 | -1.129 | 0.000 | 0.000 | 0.000 | 0.0 | 0.0 | 0.0 | 0.0 |
| H21 | -1.800 | 2.244 | 2.486 | 0.000 | 0.000 | 0.000 | 0.3 | 0.1 | 0.1 | 0.0 |
| H22 | -2.361 | 2.907 | 0.919 | 0.000 | 0.000 | 0.000 | -2.1 | -0.3 | -0.5 | 0.0 |

Sum of the work: 18.2 kcal/mol. Energy above the relaxed shape: 24.7 kcal/mol

# N#Cc1ccc(/C=C/C=C/C2CC2)cc1

| atom | x (Å) | y (Å) | z (Å) | dx (Å) | dy (Å) | dz (Å) | Fx (kcal/mol/Å) | Fy (kcal/mol/Å) | Fz (kcal/mol/Å) | work (kcal/mol) |
| --- | --- | --- | --- | --- | --- | --- | --- | --- | --- | --- |
| N1 | -3.792 | -4.011 | -4.830 | 0.053 | -0.007 | 0.012 | -27.0 | -22.3 | -27.1 | 0.8 |
| C2 | -3.169 | -3.324 | -4.162 | -0.001 | 0.032 | -0.002 | 16.4 | 0.4 | 11.4 | 0.0 |
| C3 | -2.328 | -2.596 | -3.297 | 0.004 | -0.040 | 0.018 | -28.5 | 20.1 | 7.4 | 0.4 |
| C4 | -2.894 | -2.193 | -2.059 | -0.088 | -0.073 | 0.015 | 189.1 | 69.7 | -35.3 | 11.1 |
| C5 | -1.993 | -1.333 | -1.290 | 0.006 | 0.015 | -0.032 | -6.6 | -0.1 | 9.8 | 0.2 |
| C6 | -0.637 | -0.895 | -1.650 | 0.066 | 0.094 | 0.005 | -103.8 | -100.1 | -68.1 | 8.3 |
| C7 | 0.224 | -0.141 | -0.833 | 0.037 | 0.032 | -0.001 | -6.7 | 5.4 | 3.7 | 0.0 |
| C8 | -0.115 | 0.400 | 0.367 | -0.008 | 0.020 | 0.009 | 65.5 | -1.7 | -30.7 | 0.4 |
| C9 | 0.901 | 1.138 | 1.094 | 0.071 | -0.047 | -0.018 | -65.5 | 27.5 | 74.2 | 3.6 |
| C10 | 0.548 | 1.716 | 2.311 | 0.017 | -0.026 | 0.015 | 44.4 | 8.5 | -36.8 | 0.0 |
| C11 | 1.431 | 2.592 | 3.187 | -0.016 | 0.046 | 0.058 | -17.0 | -34.0 | -62.2 | 2.4 |
| C12 | 2.300 | 1.862 | 4.086 | -0.056 | 0.011 | -0.033 | 37.7 | -31.5 | 11.0 | 1.4 |
| C13 | 2.924 | 2.564 | 2.879 | -0.006 | 0.028 | -0.033 | -17.0 | 5.8 | 19.1 | 0.2 |
| C14 | -0.259 | -1.510 | -2.958 | -0.013 | -0.073 | -0.058 | 37.8 | 81.3 | 73.5 | 5.3 |
| C15 | -1.081 | -2.169 | -3.795 | -0.035 | 0.042 | -0.068 | -1.2 | -43.9 | -10.6 | 0.5 |
| H16 | -3.796 | -2.451 | -1.773 | 0.007 | -0.059 | -0.015 | -95.2 | -27.3 | 33.5 | -0.2 |
| H17 | -2.370 | -1.003 | -0.309 | 0.012 | 0.022 | -0.009 | 1.9 | -3.3 | -12.2 | 0.0 |
| H18 | 1.172 | -0.043 | -1.330 | -0.005 | -0.039 | -0.087 | 15.5 | 11.5 | 12.4 | 0.8 |
| H19 | -1.077 | 0.243 | 0.767 | 0.011 | 0.004 | -0.033 | -19.8 | 0.4 | 12.8 | 0.3 |
| H20 | 1.853 | 1.361 | 0.712 | 0.043 | 0.024 | 0.037 | 23.9 | -3.0 | -17.9 | -0.1 |
| H21 | -0.438 | 1.619 | 2.675 | 0.028 | 0.031 | -0.024 | -25.0 | -8.8 | 6.1 | 0.6 |
| H22 | 0.949 | 3.495 | 3.489 | -0.080 | 0.016 | 0.005 | 0.6 | 11.6 | 7.1 | -0.1 |
| H23 | 2.538 | 2.302 | 5.017 | 0.042 | -0.009 | -0.068 | 2.1 | 7.5 | 20.7 | 0.7 |
| H24 | 2.322 | 0.745 | 4.113 | -0.020 | -0.027 | -0.003 | -5.6 | 27.3 | -5.7 | 0.3 |
| H25 | 3.302 | 1.932 | 2.096 | -0.023 | 0.025 | -0.032 | -2.7 | 1.2 | -4.2 | -0.1 |
| H26 | 3.452 | 3.499 | 3.040 | -0.010 | 0.036 | -0.017 | 0.7 | -7.3 | 1.9 | 0.2 |
| H27 | 0.749 | -1.191 | -3.197 | -0.003 | -0.020 | 0.025 | 1.7 | -10.3 | -16.2 | 0.1 |
| H28 | -0.679 | -2.601 | -4.749 | 0.002 | -0.053 | -0.064 | -15.6 | 15.4 | 22.5 | 1.1 |

Sum of the work: 38.3 kcal/mol. Energy above the relaxed shape: 38.5 kcal/mol